**Computed bonds broken and formed (isolated molecules, 298.15 K, bond dissociation enthalpies in kJ/mol, ±2 kJ/mol)**

C=CC(=O)OCC(C)=O + OO -> CC(=O)O + C=CC(=O)OCO: ΔH -328.4 kJ/mol
  broken: C-C in C=CC(=O)OCC(C)=O 339.1, O-O in OO 209.5
  formed: C-O in CC(=O)O 457.5, C-O in C=CC(=O)OCO 419.5